A distorted molecule, computed positions (pm) and forces (nN, ±0.014). Atoms in the order of the SMILES, hydrogens last

# C=C(C)[C@H]1C(=O)OC[C@@H]1C

Energy above the relaxed shape: 213 zJ

22
positions, forces
C 17.8 -228.6 -115.2 -1.689 1.371 1.710
C 66.3 -129.5 -38.9 -0.405 3.492 0.597
C 213.6 -88.3 -38.3 -1.540 1.420 3.776
C -26.2 -29.4 45.3 -2.888 -8.334 -3.361
C 11.1 -27.1 190.8 0.368 -0.378 -2.934
O 66.6 -113.1 252.8 -0.390 0.827 1.052
O -23.3 95.5 228.7 0.224 0.718 3.874
C -91.1 164.8 124.8 0.510 6.886 4.343
C -37.3 115.1 2.5 -1.049 -3.794 -5.322
C -128.8 133.7 -122.4 -2.861 -1.135 5.320
H -90.0 -251.4 -111.7 1.100 0.072 -0.252
H 81.6 -286.4 -177.3 0.634 -0.776 -0.568
H 231.4 14.8 -74.5 -0.334 -0.969 -0.160
H 251.5 -87.9 69.6 -0.793 -0.170 -2.130
H 269.4 -158.7 -91.4 1.647 -1.407 -1.536
H -138.9 -85.3 42.2 4.243 2.594 0.189
H -61.5 275.2 140.8 -1.190 -2.422 -0.165
H -198.6 156.3 141.9 0.080 -0.364 -0.688
H 64.0 143.8 -20.9 0.378 1.234 0.317
H -94.9 77.9 -202.0 1.425 -1.576 -2.974
H -145.8 234.5 -145.2 0.399 2.454 -0.914
H -233.9 96.2 -98.5 2.131 0.256 -0.170